## Tautomers (calculated, isolated molecules, 298.15 K, from a machine-learned potential, ±0.018 eV)

tautomer A: tautomer B, ΔH (A to B) (eV), ΔG (A to B) (eV), B at equilibrium (%)
CC(=O)NCC=CCN: C=C(O)NCC=CCN, 1.061, 1.062, <1
CC(=O)NCC=CCN: CC(O)=NCC=CCN, 0.570, 0.557, <1